Computed geometry (gas phase, Å, at the energy minimum):

34
C16H17N
H 2.12 -0.80 2.55
H -0.15 3.65 0.38
C -0.96 2.97 0.13
H -5.09 0.80 -1.03
C 2.81 -2.28 -0.40
H 3.03 -0.43 -1.57
C -3.04 1.25 -0.53
C -3.90 -0.97 -0.99
H 3.14 -3.19 1.58
C -1.74 0.71 -0.32
C -4.11 0.38 -0.87
H -0.57 -1.09 -0.29
H -4.72 -1.63 -1.25
H 4.37 -0.77 -0.47
C -0.68 1.62 0.02
H 3.55 -3.00 -0.75
H 3.81 -0.96 2.08
C 3.28 -0.84 -0.59
H 1.36 2.11 0.52
H -4.27 3.02 -0.58
C -1.56 -0.69 -0.45
C 2.78 -1.04 1.72
C 2.62 -0.07 0.55
H 3.09 0.90 0.74
C -3.27 2.64 -0.41
C 2.52 -2.43 1.11
C 0.72 1.25 0.28
C -2.25 3.49 -0.09
H 1.90 -2.45 -0.97
H 1.48 -2.71 1.27
H -2.45 -2.57 -0.88
N 1.20 0.08 0.26
H -2.42 4.55 0.00
C -2.61 -1.50 -0.78

Structure: C(=N\C1CCCC1)/c1cccc2ccccc12

23
C8H11N3S
H 0.15 -2.35 -1.62
H 1.08 0.52 -1.75
S 2.34 0.93 1.12
H -2.05 -1.87 -2.65
C -0.60 -1.87 -1.00
C 1.27 1.54 3.26
H -1.11 0.61 2.59
C 0.03 -0.68 -0.27
C -0.94 0.02 -2.44
H 1.03 -0.93 0.09
C -1.66 -1.21 -1.88
H -0.18 1.40 -0.90
H -1.62 0.82 -2.69
H -0.40 -0.26 -3.35
H -1.00 -2.60 -0.30
C 0.94 0.90 2.08
H -2.50 -0.90 -1.25
C -0.40 0.37 1.81
N 3.24 1.75 2.27
H 0.60 1.70 4.09
N 2.55 1.99 3.33
C 0.07 0.43 -1.35
N -0.85 -0.30 0.82

Structure: C(=N/C1CCCC1)/c1cnns1

23
C8H11N3S
H -1.15 3.16 1.45
H 2.56 -3.02 -2.22
C 0.85 -1.04 -0.92
H -0.83 0.52 -1.78
H 0.64 2.31 -0.46
S 2.30 -2.13 1.20
H 0.05 1.94 1.83
C -0.76 0.64 -0.69
C -0.81 2.16 1.19
C 1.85 -1.97 -0.43
H -1.60 0.36 2.13
C -0.41 2.07 -0.29
H -1.01 2.75 -0.89
C -2.09 0.42 0.02
N 3.47 -3.61 -0.40
H 0.66 -1.05 -2.00
H -2.87 0.92 -0.56
C 2.60 -2.86 -1.15
N 3.42 -3.33 0.85
H -2.85 1.53 1.74
N 0.23 -0.26 -0.12
C -1.91 1.09 1.39
H -2.35 -0.63 0.09

Structure: C(=N\C1CCCC1)/c1cnns1

43
C18H21N3O
H -0.25 -2.49 -0.14
C 3.05 2.15 1.98
H 5.03 1.89 -3.59
C -1.66 -2.95 1.44
C -3.07 0.17 -1.81
H -1.54 -1.30 -1.53
H 1.75 0.16 -1.42
C -1.84 -0.21 0.32
H -3.06 0.06 -2.89
C 4.24 2.27 -0.46
C -1.75 -0.28 -1.20
H -4.49 0.59 0.30
H 2.61 2.14 2.96
H -0.94 0.36 -1.56
C 3.33 0.94 -2.65
H 0.47 -2.54 1.46
H 5.61 3.57 0.55
C 4.73 2.97 0.67
C -3.08 -0.96 0.83
H -3.25 1.22 -1.57
H -1.96 0.85 0.59
C -0.42 -2.23 0.91
H -2.88 -2.76 -0.33
H -3.23 -0.70 1.88
N 0.59 -0.05 0.51
H 3.02 0.44 -3.56
H -1.76 -2.75 2.51
O -4.15 -0.61 -1.34
C -0.58 -0.72 1.04
C 1.26 0.67 1.31
C 4.48 1.77 -2.67
H -3.80 -2.96 1.15
C 2.63 0.79 -1.48
N 4.93 2.41 -1.62
H -1.54 -4.03 1.33
C 3.08 1.47 -0.33
H 0.96 0.77 2.36
C -2.92 -2.47 0.72
N 4.16 2.92 1.86
H -0.70 -0.48 2.11
C 2.47 1.42 0.96
C -4.31 -0.47 0.06
H -5.19 -1.05 0.33

Structure: C(=N\[C@@H]1CCC[C@@H]2COCC[C@@H]21)/c1cncc2ncccc12